**Bonds broken and formed, calculated (gas phase, 298.15 K, bond dissociation enthalpies in kJ/mol, from a machine-learned potential, ±2 kJ/mol)**

C=Cc1csc(C#N)n1 + ammonia (N) -> C=Cc1csc(N)n1 + hydrogen cyanide (C#N)
Broken: C-C in C=Cc1csc(C#N)n1 533.1, N-H in ammonia (N) 448.6
Formed: C-N in C=Cc1csc(N)n1 442.1, C-H in hydrogen cyanide (C#N) 528.3
ΔH = 981.7 - 970.4 = 11.3 kJ/mol

N#CCCCCCS + chloromethane (CCl) -> CCCC#N + SCCCCl
Broken: C-C in N#CCCCCCS 378.6, C-Cl in chloromethane (CCl) 349.7
Formed: C-C in CCCC#N 381.9, C-Cl in SCCCCl 357.6
ΔH = 728.3 - 739.5 = -11.2 kJ/mol

NCc1cc(N)oc1C(F)(F)F + hydrogen fluoride (F) -> NCF + Nc1ccc(C(F)(F)F)o1
Broken: C-C in NCc1cc(N)oc1C(F)(F)F 430.3, F-H in hydrogen fluoride (F) 570.3
Formed: C-F in NCF 475.2, C-H in Nc1ccc(C(F)(F)F)o1 505.1
ΔH = 1000.6 - 980.3 = 20.3 kJ/mol